## Computed conformers of COCC(=O)/C=C(/O)C(=O)O (gas phase, atoms numbered as in the SMILES, hydrogens last, machine-learned potential, ±0.4 kJ/mol)

{"conformer": "1", "shape": "C1-O2-C3-C4 177°; O2-C3-C4-O5 177°; C3-C4-C6-C7 -178°; C6-C7-O8-H18 -179°; C6-C7-C9-O10 179°; hydrogen bond O8-H···O10 1.84 Å; hydrogen bond O11-H···O5 1.52 Å", "delta_e_kj_per_mol": 0.00}
{"conformer": "2", "shape": "C1-O2-C3-C4 -75°; O2-C3-C4-O5 157°; C3-C4-C6-C7 -180°; C6-C7-O8-H18 179°; C6-C7-C9-O10 -179°; hydrogen bond O8-H···O10 1.85 Å; hydrogen bond O11-H···O5 1.52 Å", "delta_e_kj_per_mol": 0.47}
{"conformer": "3", "shape": "C1-O2-C3-C4 -77°; O2-C3-C4-O5 3°; C3-C4-C6-C7 -180°; C6-C7-O8-H18 -180°; C6-C7-C9-O10 179°; hydrogen bond O8-H···O10 1.85 Å; hydrogen bond O11-H···O5 1.53 Å", "delta_e_kj_per_mol": 4.01}
{"conformer": "4", "shape": "C1-O2-C3-C4 -180°; O2-C3-C4-O5 0°; C3-C4-C6-C7 -180°; C6-C7-O8-H18 -180°; C6-C7-C9-O10 180°; hydrogen bond O8-H···O10 1.85 Å; hydrogen bond O11-H···O5 1.53 Å", "delta_e_kj_per_mol": 8.71}